**Electron affinities of radicals (computed, isolated molecules, 298.15 K, ±1.9 kJ/mol)**

radical	anion	electron affinity (kJ/mol)
N#C[CH]OCC1CO1	N#C[CH-]OCC1CO1	139.5
CC(C)(C)C1CC[N]1	CC(C)(C)C1CC[N-]1	73.2
CC(CC[NH])N=[N+]=[N-]	CC(CC[NH-])N=[N+]=[N-]	107.3